Heats of reaction, calculated (isolated molecules, 298.15 K, ±0.04 eV):

reaction: type; reaction enthalpy (eV); Gibbs energy of reaction (eV)
COC(CCC#N)(OC)c1ccc(C)cc1 + ClCl (chlorine) → COC(OC)(c1ccc(C)cc1)C(Cl)CC#N + Cl (hydrogen chloride): chlorination of a saturated carbon; -1.094; -1.049
COC(CCC#N)(OC)c1ccc(C)cc1 + C (methane) → CCC#N + COC(C)(OC)c1ccc(C)cc1: exchange of groups with methane; 0.155; 0.046
COC(CCC#N)(OC)c1ccc(C)cc1 + ClCl (chlorine) → COC(CCC#N)(OCCl)c1ccc(C)cc1 + Cl (hydrogen chloride): chlorination of a saturated carbon; -1.327; -1.279
COC(CCC#N)(OC)c1ccc(C)cc1 + ClCl (chlorine) → COC(CCC#N)(OC)c1ccc(C)c(Cl)c1 + Cl (hydrogen chloride): chlorination of the aromatic ring; -1.307; -1.252
COC(CCC#N)(OC)c1ccc(C)cc1 + ClCl (chlorine) → COC(CCC#N)(OC)c1ccc(C)cc1Cl + Cl (hydrogen chloride): chlorination of the aromatic ring; -1.131; -1.079
COC(CCC#N)(OC)c1ccc(C)cc1 + O (water) → COC(CCC(N)=O)(OC)c1ccc(C)cc1: addition of water to the C≡N bond; -0.743; -0.234
COC(CCC#N)(OC)c1ccc(C)cc1 + C (methane) → C#N (hydrogen cyanide) + CCCC(OC)(OC)c1ccc(C)cc1: exchange of groups with methane; 0.450; 0.427
COC(CCC#N)(OC)c1ccc(C)cc1 + O[N+](=O)[O-] (nitric acid) → COC(CCC#N)(OC)c1ccc(C)c([N+](=O)[O-])c1 + O (water): nitration of the aromatic ring with nitric acid; -1.219; -1.113